Conformers, computed (isolated molecules, atoms numbered as in the SMILES, hydrogens last, ±0.1 kcal/mol):

O=C(Nc1n[nH]nc1CCO)N[C@@H]1C[C@H]2O[C@H]2O1:

{"conformer": "1", "shape": "O1-C2-N3-C4 179°; C2-N3-C4-N5 -9°; N7-C8-C9-C10 -113°; C8-C9-C10-O11 -70°; C9-C10-O11-H25 175°; hydrogen bond N3-H···O11 2.01 Å; hydrogen bond N12-H···N5 1.99 Å", "energy_above_the_lowest_kcal_per_mol": 0.00}
{"conformer": "2", "shape": "O1-C2-N3-C4 180°; C2-N3-C4-N5 8°; N7-C8-C9-C10 112°; C8-C9-C10-O11 69°; C9-C10-O11-H25 -176°; hydrogen bond N3-H···O11 2.04 Å; hydrogen bond N12-H···N5 1.98 Å", "energy_above_the_lowest_kcal_per_mol": 0.26}
{"conformer": "3", "shape": "O1-C2-N3-C4 -173°; C2-N3-C4-N5 5°; N7-C8-C9-C10 112°; C8-C9-C10-O11 69°; C9-C10-O11-H25 -174°; hydrogen bond N3-H···O11 2.02 Å; hydrogen bond N12-H···N5 2.01 Å", "energy_above_the_lowest_kcal_per_mol": 1.05}
{"conformer": "4", "shape": "O1-C2-N3-C4 -5°; C2-N3-C4-N5 153°; N7-C8-C9-C10 111°; C8-C9-C10-O11 67°; C9-C10-O11-H25 46°; hydrogen bond N3-H···O18 2.23 Å; hydrogen bond O11-H···O1 2.13 Å", "energy_above_the_lowest_kcal_per_mol": 2.98}
{"conformer": "5", "shape": "O1-C2-N3-C4 -176°; C2-N3-C4-N5 -5°; N7-C8-C9-C10 98°; C8-C9-C10-O11 176°; C9-C10-O11-H25 179°; hydrogen bond N12-H···N5 1.98 Å", "energy_above_the_lowest_kcal_per_mol": 3.16}

CC(=O)N[C@@H]1C[C@]1(C)C(N)=O:

{"conformer": "1", "shape": "C1-C2-N4-C5 -177°; C2-N4-C5-C6 -156°; C6-C7-C9-N10 152°; C7-C9-N10-H22 -2°; hydrogen bond N4-H···O11 2.07 Å", "energy_above_the_lowest_kcal_per_mol": 0.00}
{"conformer": "2", "shape": "C1-C2-N4-C5 176°; C2-N4-C5-C6 152°; C6-C7-C9-N10 -154°; C7-C9-N10-H22 173°; hydrogen bond N10-H···O3 2.17 Å", "energy_above_the_lowest_kcal_per_mol": 0.35}
{"conformer": "3", "shape": "C1-C2-N4-C5 -176°; C2-N4-C5-C6 -80°; C6-C7-C9-N10 57°; C7-C9-N10-H22 179°; hydrogen bond N4-H···O11 2.22 Å", "energy_above_the_lowest_kcal_per_mol": 2.91}
{"conformer": "4", "shape": "C1-C2-N4-C5 -16°; C2-N4-C5-C6 154°; C6-C7-C9-N10 -36°; C7-C9-N10-H22 -25°", "energy_above_the_lowest_kcal_per_mol": 4.13}

C=C(/C=C/[S@@](C)=O)CO:

{"conformer": "1", "shape": "C1-C2-C3-C4 -177°; C3-C4-S5-C6 -118°; C1-C2-C8-O9 118°; C2-C8-O9-H19 -56°", "energy_above_the_lowest_kcal_per_mol": 0.00}
{"conformer": "2", "shape": "C1-C2-C3-C4 178°; C3-C4-S5-C6 -120°; C1-C2-C8-O9 -120°; C2-C8-O9-H19 57°", "energy_above_the_lowest_kcal_per_mol": 0.15}
{"conformer": "3", "shape": "C1-C2-C3-C4 -177°; C3-C4-S5-C6 -118°; C1-C2-C8-O9 -4°; C2-C8-O9-H19 -67°", "energy_above_the_lowest_kcal_per_mol": 0.82}
{"conformer": "4", "shape": "C1-C2-C3-C4 -180°; C3-C4-S5-C6 -118°; C1-C2-C8-O9 0°; C2-C8-O9-H19 -180°", "energy_above_the_lowest_kcal_per_mol": 1.28}
{"conformer": "5", "shape": "C1-C2-C3-C4 179°; C3-C4-S5-C6 123°; C1-C2-C8-O9 -117°; C2-C8-O9-H19 59°", "energy_above_the_lowest_kcal_per_mol": 2.04}

19
C=C(/C=C/[S@@](C)=O)CO conformer 1, 0.00 kcal/mol
C 2.61 0.66 -0.83
C 1.62 0.22 -0.04
C 0.43 -0.38 -0.63
C -0.64 -0.80 0.06
S -1.97 -1.58 -0.80
C -3.21 -0.34 -0.38
O -1.71 -1.45 -2.25
C 1.72 0.33 1.45
O 0.71 1.15 2.02
H 3.50 1.11 -0.41
H 2.55 0.58 -1.91
H 0.40 -0.51 -1.71
H -0.74 -0.72 1.13
H -3.31 -0.29 0.71
H -2.89 0.61 -0.79
H -4.15 -0.67 -0.82
H 1.59 -0.65 1.91
H 2.72 0.70 1.72
H 0.76 2.01 1.59

19
C=C(/C=C/[S@@](C)=O)CO conformer 2, 0.15 kcal/mol
C 2.75 -0.48 -0.35
C 1.57 0.14 -0.23
C 0.43 -0.56 0.35
C -0.78 -0.01 0.55
S -2.05 -0.99 1.30
C -3.19 -0.90 -0.09
O -1.56 -2.39 1.36
C 1.41 1.56 -0.71
O 1.02 2.46 0.32
H 2.88 -1.51 -0.03
H 3.61 0.02 -0.79
H 0.56 -1.60 0.63
H -1.01 1.03 0.37
H -3.45 0.14 -0.28
H -4.08 -1.46 0.19
H -2.71 -1.34 -0.96
H 2.33 1.89 -1.19
H 0.60 1.61 -1.45
H 1.69 2.41 1.02

19
C=C(/C=C/[S@@](C)=O)CO conformer 3, 0.82 kcal/mol
C -0.97 2.42 0.71
C -0.12 1.46 0.32
C -0.62 0.25 -0.34
C 0.13 -0.79 -0.71
S -0.65 -2.15 -1.55
C -0.27 -3.38 -0.29
O -2.11 -1.92 -1.49
C 1.37 1.57 0.54
O 1.78 2.80 1.10
H -0.63 3.30 1.22
H -2.03 2.31 0.53
H -1.69 0.19 -0.52
H 1.20 -0.86 -0.61
H 0.81 -3.46 -0.18
H -0.74 -3.08 0.64
H -0.68 -4.32 -0.64
H 1.69 0.80 1.24
H 1.89 1.38 -0.41
H 1.62 3.49 0.46

19
C=C(/C=C/[S@@](C)=O)CO conformer 4, 1.28 kcal/mol
C 0.91 -2.13 1.46
C 0.87 -0.98 0.79
C -0.38 -0.23 0.67
C -0.54 0.92 0.03
S -2.12 1.72 0.07
C -2.42 1.64 -1.71
O -3.07 0.79 0.70
C 2.08 -0.40 0.12
O 3.19 -1.25 0.33
H 1.82 -2.70 1.55
H 0.01 -2.52 1.93
H -1.26 -0.65 1.16
H 0.25 1.47 -0.47
H -2.43 0.59 -2.00
H -1.64 2.19 -2.23
H -3.39 2.10 -1.89
H 1.88 -0.29 -0.95
H 2.27 0.59 0.53
H 3.96 -0.86 -0.10

C=C(/C=C\[S@@](C)=O)CO:

{"conformer": "1", "shape": "C1-C2-C3-C4 -72°; C3-C4-S5-C6 -158°; C1-C2-C8-O9 132°; C2-C8-O9-H19 -42°; hydrogen bond O9-H···O7 1.88 Å", "energy_above_the_lowest_kcal_per_mol": 0.00}
{"conformer": "2", "shape": "C1-C2-C3-C4 174°; C3-C4-S5-C6 113°; C1-C2-C8-O9 119°; C2-C8-O9-H19 -61°", "energy_above_the_lowest_kcal_per_mol": 0.63}
{"conformer": "3", "shape": "C1-C2-C3-C4 177°; C3-C4-S5-C6 110°; C1-C2-C8-O9 117°; C2-C8-O9-H19 169°", "energy_above_the_lowest_kcal_per_mol": 1.09}
{"conformer": "4", "shape": "C1-C2-C3-C4 175°; C3-C4-S5-C6 114°; C1-C2-C8-O9 7°; C2-C8-O9-H19 66°", "energy_above_the_lowest_kcal_per_mol": 2.30}
{"conformer": "5", "shape": "C1-C2-C3-C4 -75°; C3-C4-S5-C6 -168°; C1-C2-C8-O9 66°; C2-C8-O9-H19 48°; hydrogen bond O9-H···O7 1.89 Å", "energy_above_the_lowest_kcal_per_mol": 2.67}

19
C=C(/C=C\[S@@](C)=O)CO conformer 1, 0.00 kcal/mol
C 1.52 0.22 1.84
C 0.85 0.93 0.94
C -0.63 0.85 0.85
C -1.30 -0.20 0.38
S -0.45 -1.62 -0.29
C -1.84 -2.19 -1.28
O 0.57 -1.14 -1.26
C 1.53 1.84 -0.06
O 1.07 1.63 -1.37
H 1.02 -0.41 2.56
H 2.60 0.26 1.88
H -1.19 1.73 1.16
H -2.38 -0.23 0.35
H -2.65 -2.47 -0.62
H -2.13 -1.39 -1.96
H -1.49 -3.06 -1.83
H 2.61 1.69 0.03
H 1.31 2.88 0.19
H 0.99 0.68 -1.51

19
C=C(/C=C\[S@@](C)=O)CO conformer 2, 0.63 kcal/mol
C -2.59 -0.87 -1.02
C -1.42 -0.33 -0.66
C -0.19 -1.12 -0.80
C 1.09 -0.78 -0.61
S 1.80 0.81 -0.25
C 2.35 0.39 1.41
O 3.02 0.87 -1.09
C -1.38 1.07 -0.09
O -0.86 1.09 1.23
H -3.52 -0.32 -0.92
H -2.64 -1.87 -1.42
H -0.37 -2.14 -1.11
H 1.88 -1.50 -0.80
H 2.94 1.23 1.76
H 2.97 -0.50 1.34
H 1.48 0.23 2.03
H -2.39 1.49 -0.11
H -0.73 1.71 -0.68
H -1.43 0.55 1.78

19
C=C(/C=C\[S@@](C)=O)CO conformer 3, 1.09 kcal/mol
C -2.53 -1.31 -0.74
C -1.29 -0.87 -0.46
C -0.96 -0.53 0.92
C 0.19 -0.12 1.46
S 1.80 0.09 0.72
C 1.78 1.89 0.80
O 2.76 -0.37 1.75
C -0.29 -0.74 -1.56
O 0.07 0.63 -1.69
H -2.82 -1.57 -1.75
H -3.27 -1.44 0.04
H -1.79 -0.63 1.61
H 0.26 0.06 2.53
H 0.98 2.26 0.17
H 2.75 2.23 0.45
H 1.64 2.17 1.84
H -0.72 -1.11 -2.49
H 0.60 -1.34 -1.33
H 0.84 0.69 -2.26

19
C=C(/C=C\[S@@](C)=O)CO conformer 4, 2.30 kcal/mol
C 1.30 1.11 2.23
C 0.57 0.53 1.27
C 1.24 -0.42 0.38
C 0.76 -1.20 -0.60
S -0.93 -1.47 -1.09
C -0.77 -0.70 -2.70
O -1.04 -2.93 -1.34
C -0.90 0.84 1.12
O -1.35 1.87 1.96
H 0.85 1.79 2.94
H 2.35 0.89 2.33
H 2.31 -0.49 0.54
H 1.42 -1.86 -1.15
H -1.71 -0.86 -3.22
H 0.04 -1.19 -3.24
H -0.58 0.37 -2.58
H -1.50 -0.04 1.37
H -1.12 1.07 0.07
H -0.92 2.69 1.69

CC(=N)OCOC(F)(F)F:

{"conformer": "1", "shape": "C1-C2-O4-C5 180°; C2-O4-C5-O6 -178°; O4-C5-O6-C7 -91°; C5-O6-C7-F8 57°", "energy_above_the_lowest_kcal_per_mol": 0.00}
{"conformer": "2", "shape": "C1-C2-O4-C5 175°; C2-O4-C5-O6 -83°; O4-C5-O6-C7 165°; C5-O6-C7-F8 57°", "energy_above_the_lowest_kcal_per_mol": 0.71}
{"conformer": "3", "shape": "C1-C2-O4-C5 180°; C2-O4-C5-O6 -178°; O4-C5-O6-C7 180°; C5-O6-C7-F8 -60°", "energy_above_the_lowest_kcal_per_mol": 1.67}
{"conformer": "4", "shape": "C1-C2-O4-C5 171°; C2-O4-C5-O6 73°; O4-C5-O6-C7 81°; C5-O6-C7-F8 58°", "energy_above_the_lowest_kcal_per_mol": 1.95}

16
CC(=N)OCOC(F)(F)F conformer 1, 0.00 kcal/mol
C -1.52 -1.43 1.54
C -0.82 -1.16 0.24
N -1.04 -1.66 -0.91
O 0.15 -0.24 0.40
C 0.86 0.07 -0.78
O 1.86 0.99 -0.42
C 1.52 2.29 -0.51
F 0.45 2.60 0.23
F 1.25 2.65 -1.76
F 2.55 3.01 -0.08
H -2.30 -2.17 1.41
H -0.79 -1.79 2.27
H -1.95 -0.51 1.92
H -1.80 -2.33 -0.86
H 1.37 -0.81 -1.16
H 0.19 0.48 -1.53

16
CC(=N)OCOC(F)(F)F conformer 2, 0.71 kcal/mol
C -1.76 -0.26 -2.08
C -0.67 -0.50 -1.08
N -0.38 -1.55 -0.44
O 0.06 0.64 -0.91
C 1.04 0.61 0.07
O 0.38 0.87 1.31
C 1.10 0.57 2.41
F 2.27 1.22 2.43
F 0.40 0.93 3.47
F 1.38 -0.73 2.50
H -2.30 -1.18 -2.27
H -2.44 0.49 -1.69
H -1.33 0.12 -3.00
H -1.01 -2.30 -0.69
H 1.73 1.42 -0.15
H 1.53 -0.36 0.11

16
CC(=N)OCOC(F)(F)F conformer 3, 1.67 kcal/mol
C 0.94 -0.67 -2.58
C 0.04 -0.06 -1.56
N -1.00 0.64 -1.71
O 0.48 -0.35 -0.31
C -0.31 0.19 0.72
O 0.39 -0.22 1.88
C -0.16 0.18 3.04
F -0.24 1.51 3.12
F 0.60 -0.25 4.03
F -1.39 -0.29 3.21
H 0.96 -1.75 -2.46
H 1.96 -0.31 -2.45
H 0.60 -0.43 -3.58
H -1.20 0.77 -2.70
H -1.31 -0.23 0.70
H -0.35 1.27 0.65

16
CC(=N)OCOC(F)(F)F conformer 4, 1.95 kcal/mol
C 0.05 1.68 -2.06
C -0.55 0.88 -0.95
N -1.73 0.44 -0.99
O 0.37 0.72 0.06
C -0.08 0.17 1.25
O -0.35 -1.23 1.15
C 0.72 -2.05 1.25
F 1.37 -1.89 2.41
F 1.60 -1.87 0.28
F 0.27 -3.29 1.20
H 0.32 2.67 -1.69
H 0.96 1.20 -2.41
H -0.66 1.77 -2.87
H -1.98 -0.14 -0.19
H -1.02 0.61 1.56
H 0.70 0.35 1.99

CC(=O)[C@@]12CCN[C@@H]1[C@@H]1CCC[C@@]1(/C=C/[C@H]1C[C@@H](N(C)C)NS1)S2:

{"conformer": "1", "shape": "C1-C2-C4-C5 61°; C12-C13-C14-C15 113°; C14-C15-C16-C17 137°; C17-C18-N19-C20 -175°", "energy_above_the_lowest_kcal_per_mol": 0.00}
{"conformer": "2", "shape": "C1-C2-C4-C5 77°; C12-C13-C14-C15 18°; C14-C15-C16-C17 129°; C17-C18-N19-C20 -175°", "energy_above_the_lowest_kcal_per_mol": 0.54}
{"conformer": "3", "shape": "C1-C2-C4-C5 61°; C12-C13-C14-C15 18°; C14-C15-C16-C17 129°; C17-C18-N19-C20 -53°", "energy_above_the_lowest_kcal_per_mol": 0.56}
{"conformer": "4", "shape": "C1-C2-C4-C5 177°; C12-C13-C14-C15 109°; C14-C15-C16-C17 133°; C17-C18-N19-C20 -175°", "energy_above_the_lowest_kcal_per_mol": 0.61}
{"conformer": "5", "shape": "C1-C2-C4-C5 73°; C12-C13-C14-C15 121°; C14-C15-C16-C17 136°; C17-C18-N19-C20 72°", "energy_above_the_lowest_kcal_per_mol": 0.80}